# Bond strengths (calculated, isolated molecules, 298.15 K, from a machine-learned potential, ±3 kJ/mol)

## O=C1CC(Cc2ccccc2)CCN1F

bond	radicals formed	bond dissociation enthalpy (kJ/mol)
F-N	O=C1CC(Cc2ccccc2)CC[N]1 + [F]	301
C-C	O=C1C[CH]CCN1F + [CH2]c1ccccc1	325
C-H	O=C1CC([CH]c2ccccc2)CCN1F + [H]	373
C-H	O=C1CC(Cc2ccccc2)C[CH]N1F + [H]	397
C-H	O=C1[CH]C(Cc2ccccc2)CCN1F + [H]	398
C-H	O=C1C[C](Cc2ccccc2)CCN1F + [H]	409
C-H	O=C1CC(Cc2ccccc2)[CH]CN1F + [H]	423
C-C	[CH2]C1CCN(F)C(=O)C1 + [c]1ccccc1	435
C-H	O=C1CC(Cc2[c]cccc2)CCN1F + [H]	471
C-H	O=C1CC(Cc2c[c]ccc2)CCN1F + [H]	471
C-H	O=C1CC(Cc2cc[c]cc2)CCN1F + [H]	473

## O=C1CC(Cc2ccccc2)CCN1O

bond	radicals formed	bond dissociation enthalpy (kJ/mol)
N-O	O=C1CC(Cc2ccccc2)CC[N]1 + [OH]	301
C-C	O=C1C[CH]CCN1O + [CH2]c1ccccc1	325
O-H	[O]N1CCC(Cc2ccccc2)CC1=O + [H]	350
C-H	O=C1CC([CH]c2ccccc2)CCN1O + [H]	373
C-H	O=C1CC(Cc2ccccc2)C[CH]N1O + [H]	383
C-H	O=C1[CH]C(Cc2ccccc2)CCN1O + [H]	394
C-H	O=C1C[C](Cc2ccccc2)CCN1O + [H]	409
C-H	O=C1CC(Cc2ccccc2)[CH]CN1O + [H]	421
C-C	[CH2]C1CCN(O)C(=O)C1 + [c]1ccccc1	434
C-H	O=C1CC(Cc2[c]cccc2)CCN1O + [H]	471
C-H	O=C1CC(Cc2c[c]ccc2)CCN1O + [H]	471
C-H	O=C1CC(Cc2cc[c]cc2)CCN1O + [H]	473

## O=C1CC(Cc2ccccc2)CCN1S

bond	radicals formed	bond dissociation enthalpy (kJ/mol)
N-S	O=C1CC(Cc2ccccc2)CC[N]1 + [SH]	288
S-H	O=C1CC(Cc2ccccc2)CCN1[S] + [H]	317
C-C	O=C1C[CH]CCN1S + [CH2]c1ccccc1	326
C-H	O=C1CC([CH]c2ccccc2)CCN1S + [H]	372
C-H	O=C1CC(Cc2ccccc2)C[CH]N1S + [H]	385
C-H	O=C1[CH]C(Cc2ccccc2)CCN1S + [H]	392
C-H	O=C1C[C](Cc2ccccc2)CCN1S + [H]	408
C-H	O=C1CC(Cc2ccccc2)[CH]CN1S + [H]	415
C-C	[CH2]C1CCN(S)C(=O)C1 + [c]1ccccc1	434
C-H	O=C1CC(Cc2[c]cccc2)CCN1S + [H]	471
C-H	O=C1CC(Cc2c[c]ccc2)CCN1S + [H]	471
C-H	O=C1CC(Cc2cc[c]cc2)CCN1S + [H]	473